Computed bonds broken and formed (gas phase, 298.15 K, bond dissociation enthalpies in kJ/mol, ±2 kJ/mol)

COC(=O)c1cnc(CO)cn1 + Br -> OCBr + COC(=O)c1cnccn1; broken C-C in COC(=O)c1cnc(CO)cn1 408.2, Br-H in Br 364.7; formed C-Br in OCBr 287.5, C-H in COC(=O)c1cnccn1 451.0; ΔH 772.9 - 738.5 = 34.4 kJ/mol